# Computed enthalpies of homolysis (isolated molecules, 298.15 K, some bonds left out, ±0.03 eV)

## Cc1cc(P(C)CC(C)C)cnn1

bond: radicals formed; enthalpy of homolysis (eV)
C-P: C[P]c1cnnc(C)c1 + [CH2]C(C)C; 3.018
C-P: Cc1cc([P]CC(C)C)cnn1 + methyl radical, [CH3]; 3.079
C-C: [CH2]P(C)c1cnnc(C)c1 + isopropyl radical, C[CH]C; 3.596
C-P: Cc1c[c]cnn1 + C[P]CC(C)C; 3.654
C-C: C[CH]CP(C)c1cnnc(C)c1 + methyl radical, [CH3]; 3.720
C-H: [CH2]c1cc(P(C)CC(C)C)cnn1 + hydrogen atom, [H]; 3.979
C-H: C[C](C)CP(C)c1cnnc(C)c1 + hydrogen atom, [H]; 4.107
C-H: Cc1cc(P(C)[CH]C(C)C)cnn1 + hydrogen atom, [H]; 4.112
C-H: [CH2]P(CC(C)C)c1cnnc(C)c1 + hydrogen atom, [H]; 4.215
C-C: methyl radical, [CH3] + CC(C)CP(C)c1c[c]nnc1; 4.387
C-H: [CH2]C(C)CP(C)c1cnnc(C)c1 + hydrogen atom, [H]; 4.425
C-H: Cc1cc(P(C)CC(C)C)[c]nn1 + hydrogen atom, [H]; 4.651
C-H: Cc1[c]c(P(C)CC(C)C)cnn1 + hydrogen atom, [H]; 4.746

## Cc1cc(S(=O)(=O)Nc2nc(F)cnc2C)ncn1

N-S: Cc1cc([S](=O)=O)ncn1 + Cc1ncc(F)nc1[NH]; 2.683
C-H: [CH2]c1ncc(F)nc1NS(=O)(=O)c1cc(C)ncn1 + hydrogen atom, [H]; 3.956
C-H: [CH2]c1cc(S(=O)(=O)Nc2nc(F)cnc2C)ncn1 + hydrogen atom, [H]; 3.999
N-H: Cc1cc(S(=O)(=O)[N]c2nc(F)cnc2C)ncn1 + hydrogen atom, [H]; 4.130
C-C: methyl radical, [CH3] + Cc1ncc(F)nc1NS(=O)(=O)c1c[c]ncn1; 4.415
C-C: Cc1cc(S(=O)(=O)Nc2[c]ncc(F)n2)ncn1 + methyl radical, [CH3]; 4.444
C-N: Cc1cc(S([NH])(=O)=O)ncn1 + Cc1[c]nc(F)cn1; 4.517
C-H: Cc1cc(S(=O)(=O)Nc2nc(F)cnc2C)n[c]n1 + hydrogen atom, [H]; 4.742
C-H: Cc1[c]c(S(=O)(=O)Nc2nc(F)cnc2C)ncn1 + hydrogen atom, [H]; 5.047
C-F: Cc1cc(S(=O)(=O)Nc2n[c]cnc2C)ncn1 + fluorine atom, [F]; 5.450

## Cc1cc(S(C)(=O)=O)ccc1CCn1nnnc1NN

N-N: Cc1cc(S(C)(=O)=O)ccc1CCn1nnnc1[NH] + amino radical, [NH2]; 2.386
C-S: Cc1cc([S](=O)=O)ccc1CCn1nnnc1NN + methyl radical, [CH3]; 3.099
C-C: [CH2]c1ccc(S(C)(=O)=O)cc1C + [CH2]n1nnnc1NN; 3.217
N-H: Cc1cc(S(C)(=O)=O)ccc1CCn1nnnc1[N]N + hydrogen atom, [H]; 3.221
C-S: Cc1c[c]ccc1CCn1nnnc1NN + C[S](=O)=O; 3.508
C-N: [CH2]Cc1ccc(S(C)(=O)=O)cc1C + NNC1=NN=N[N]1; 3.542
N-H: Cc1cc(S(C)(=O)=O)ccc1CCn1nnnc1N[NH] + hydrogen atom, [H]; 3.550
C-H: Cc1cc(S(C)(=O)=O)ccc1[CH]Cn1nnnc1NN + hydrogen atom, [H]; 3.879
C-H: [CH2]c1cc(S(C)(=O)=O)ccc1CCn1nnnc1NN + hydrogen atom, [H]; 3.913
C-N: Cc1cc(S(C)(=O)=O)ccc1CCn1[c]nnn1 + [NH]N; 4.106
C-H: Cc1cc(S(C)(=O)=O)ccc1C[CH]n1nnnc1NN + hydrogen atom, [H]; 4.200
C-H: [CH2]S(=O)(=O)c1ccc(CCn2nnnc2NN)c(C)c1 + hydrogen atom, [H]; 4.453
C-C: methyl radical, [CH3] + CS(=O)(=O)c1c[c]c(CCn2nnnc2NN)cc1; 4.478
C-C: Cc1[c]ccc(S(C)(=O)=O)c1 + [CH2]Cn1nnnc1NN; 4.530
C-H: Cc1cc(S(C)(=O)=O)c[c]c1CCn1nnnc1NN + hydrogen atom, [H]; 4.729
C-H: Cc1[c]c(S(C)(=O)=O)ccc1CCn1nnnc1NN + hydrogen atom, [H]; 4.819
C-H: Cc1cc(S(C)(=O)=O)[c]cc1CCn1nnnc1NN + hydrogen atom, [H]; 4.819

## Cc1cc(S)c(S(=O)(=O)NC2([Si](C)(C)C)CC2)cn1

N-S: Cc1cc(S)c([S](=O)=O)cn1 + C[Si](C)(C)C1([NH])CC1; 3.155
S-H: Cc1cc([S])c(S(=O)(=O)NC2([Si](C)(C)C)CC2)cn1 + hydrogen atom, [H]; 3.771
C-S: Cc1c[c]c(S(=O)(=O)NC2([Si](C)(C)C)CC2)cn1 + sulfanyl radical, [SH]; 3.933
C-H: [CH2]c1cc(S)c(S(=O)(=O)NC2([Si](C)(C)C)CC2)cn1 + hydrogen atom, [H]; 3.957
C-N: Cc1cc(S)c(S([NH])(=O)=O)cn1 + C[Si](C)(C)[C]1CC1; 4.077
C-H: [CH2][Si](C)(C)C1(NS(=O)(=O)c2cnc(C)cc2S)CC1 + hydrogen atom, [H]; 4.383
C-C: methyl radical, [CH3] + C[Si](C)(C)C1(NS(=O)(=O)c2cn[c]cc2S)CC1; 4.392
C-H: Cc1cc(S)c(S(=O)(=O)NC2([Si](C)(C)C)[CH]C2)cn1 + hydrogen atom, [H]; 4.677
C-H: Cc1cc(S)c(S(=O)(=O)NC2([Si](C)(C)C)CC2)[c]n1 + hydrogen atom, [H]; 4.705
C-H: Cc1[c]c(S)c(S(=O)(=O)NC2([Si](C)(C)C)CC2)cn1 + hydrogen atom, [H]; 4.922